## Computed bonds broken and formed (isolated molecules, 298.15 K, bond dissociation enthalpies in kJ/mol, machine-learned potential, ±2 kJ/mol)

C[Si](C)(C)C(O)Cc1ccccc1 + S -> Sc1ccccc1 + CC(O)[Si](C)(C)C
Broken: C-C in C[Si](C)(C)C(O)Cc1ccccc1 424.8, S-H in S 380.5
Formed: C-S in Sc1ccccc1 366.4, C-H in CC(O)[Si](C)(C)C 412.1
ΔH = 805.3 - 778.5 = 26.8 kJ/mol